# Conformers, calculated (isolated molecules, atoms numbered as in the SMILES, hydrogens last, machine-learned potential, ±0.004 eV)

## C[Si](C)(C)c1ccc(Cc2ccccc2)s1

conformer: shape, energy above the lowest (eV)
1: C1-Si2-C5-C6 1°; C7-C8-C9-C10 5°; C8-C9-C10-C11 -93°, 0.000
2: C1-Si2-C5-C6 -125°; C7-C8-C9-C10 117°; C8-C9-C10-C11 -55°, 0.001
3: C1-Si2-C5-C6 5°; C7-C8-C9-C10 111°; C8-C9-C10-C11 146°, 0.002
4: C1-Si2-C5-C6 -129°; C7-C8-C9-C10 104°; C8-C9-C10-C11 -45°, 0.005

## O/N=C(/B(O)O)[C@H]1CC[C@@H]1C(F)(F)F

1: H15-O1-N2-C3 179°; N2-C3-B4-O5 2°; C3-B4-O5-H16 0°; C3-B4-O6-H17 180°; N2-C3-C7-C8 119°; hydrogen bond O5-H···N2 2.25 Å, 0.000
2: H15-O1-N2-C3 179°; N2-C3-B4-O5 5°; C3-B4-O5-H16 0°; C3-B4-O6-H17 -180°; N2-C3-C7-C8 77°; hydrogen bond O5-H···N2 2.22 Å, 0.019
3: H15-O1-N2-C3 -177°; N2-C3-B4-O5 -180°; C3-B4-O5-H16 -1°; C3-B4-O6-H17 0°; N2-C3-C7-C8 -112°; hydrogen bond O6-H···N2 2.23 Å, 0.281
4: H15-O1-N2-C3 178°; N2-C3-B4-O5 31°; C3-B4-O5-H16 -177°; C3-B4-O6-H17 180°; N2-C3-C7-C8 81°, 0.335

## O/N=C(\B(O)O)[C@H]1CC[C@@H]1C(F)(F)F

1: H15-O1-N2-C3 178°; N2-C3-B4-O5 179°; C3-B4-O5-H16 179°; C3-B4-O6-H17 0°; N2-C3-C7-C8 -105°; hydrogen bond O6-H···O1 1.89 Å, 0.000
2: H15-O1-N2-C3 -179°; N2-C3-B4-O5 -2°; C3-B4-O5-H16 1°; C3-B4-O6-H17 -180°; N2-C3-C7-C8 124°; hydrogen bond O5-H···O1 1.86 Å, 0.010
3: H15-O1-N2-C3 0°; N2-C3-B4-O5 179°; C3-B4-O5-H16 180°; C3-B4-O6-H17 -179°; N2-C3-C7-C8 -100°; hydrogen bond O1-H···O6 1.84 Å, 0.414
4: H15-O1-N2-C3 -1°; N2-C3-B4-O5 1°; C3-B4-O5-H16 179°; C3-B4-O6-H17 180°; N2-C3-C7-C8 122°; hydrogen bond O1-H···O5 1.80 Å, 0.450

## C=CO[C@H](Sc1ccccn1)c1c(S(N)(=O)=O)noc1C(=O)O

1: C1-C2-O3-C4 155°; C2-O3-C4-S5 -74°; O3-C4-S5-C6 113°; C4-S5-C6-C7 -140°; O3-C4-C12-C13 -121°; hydrogen bond N15-H···N11 1.93 Å, 0.000
2: C1-C2-O3-C4 8°; C2-O3-C4-S5 -166°; O3-C4-S5-C6 151°; C4-S5-C6-C7 -171°; O3-C4-C12-C13 44°; hydrogen bond O23-H···N11 1.68 Å, 0.021
3: C1-C2-O3-C4 166°; C2-O3-C4-S5 -67°; O3-C4-S5-C6 111°; C4-S5-C6-C7 162°; O3-C4-C12-C13 47°, 0.024
4: C1-C2-O3-C4 164°; C2-O3-C4-S5 -77°; O3-C4-S5-C6 157°; C4-S5-C6-C7 -168°; O3-C4-C12-C13 -115°, 0.125
5: C1-C2-O3-C4 -175°; C2-O3-C4-S5 -69°; O3-C4-S5-C6 114°; C4-S5-C6-C7 158°; O3-C4-C12-C13 46°, 0.175

## O=[N+]([O-])O[C@H]1CCC[C@@H]1C1CC1

1: O1-N2-O4-C5 -179°; N2-O4-C5-C6 74°; C8-C9-C10-C11 87°, 0.000
2: O1-N2-O4-C5 174°; N2-O4-C5-C6 172°; C8-C9-C10-C11 162°, 0.012
3: O1-N2-O4-C5 -179°; N2-O4-C5-C6 76°; C8-C9-C10-C11 160°, 0.040
4: O1-N2-O4-C5 3°; N2-O4-C5-C6 76°; C8-C9-C10-C11 -152°, 0.043
5: O1-N2-O4-C5 -6°; N2-O4-C5-C6 168°; C8-C9-C10-C11 -94°, 0.064

## NCN1CC[C@H](Cl)C1

1: H9-N1-C2-N3 -51°; N1-C2-N3-C4 -69°, 0.000
2: H9-N1-C2-N3 -68°; N1-C2-N3-C4 -174°, 0.002
3: H9-N1-C2-N3 -50°; N1-C2-N3-C4 173°, 0.020
4: H9-N1-C2-N3 69°; N1-C2-N3-C4 -175°, 0.024
5: H9-N1-C2-N3 -70°; N1-C2-N3-C4 -67°, 0.025